# Vibrations, calculated (isolated molecules, harmonic)

## O=C(Cc1cccs1)OCCCl, C8H9ClO2S

Vibrational wavenumbers, cm⁻¹: 11, 30, 37, 62, 101, 146, 222, 245, 268, 350, 423, 477, 493, 552, 579, 649, 679, 704, 709, 761, 806, 831, 859, 872, 914, 920, 956, 988, 1054, 1066, 1091, 1102, 1139, 1198, 1231, 1267, 1293, 1314, 1336, 1345, 1396, 1423, 1474, 1478, 1485, 1486, 1575, 1799, 3080, 3081, 3098, 3144, 3149, 3167, 3212, 3226, 3254
Zero-point energy: 99.5 kcal/mol
Entropy at 298.15 K (vibrations below 60 cm^-1 counted as 60): 463.2 J/(mol K)
Rotational constants (GHz): 1.052, 0.490, 0.379

## O=C(Cc1cccs1)OCCO, C8H10O3S

Vibrational wavenumbers, cm⁻¹: 27, 40, 63, 79, 121, 153, 239, 256, 281, 358, 401, 437, 490, 506, 556, 579, 639, 694, 711, 754, 804, 823, 850, 871, 899, 919, 943, 961, 1051, 1063, 1097, 1105, 1134, 1139, 1206, 1240, 1267, 1294, 1313, 1332, 1396, 1396, 1413, 1431, 1475, 1484, 1486, 1507, 1583, 1800, 3037, 3076, 3087, 3108, 3145, 3157, 3212, 3228, 3257, 3792
Zero-point energy: 108.3 kcal/mol
Entropy at 298.15 K (vibrations below 60 cm^-1 counted as 60): 456.4 J/(mol K)
Rotational constants (GHz): 1.254, 0.617, 0.489

## O=C(Cc1ccncc1)OC[N+](=O)[O-], C8H8N2O4

Vibrational wavenumbers, cm⁻¹: 17, 26, 43, 69, 89, 105, 234, 265, 318, 330, 354, 383, 493, 509, 569, 571, 614, 676, 695, 738, 756, 810, 862, 884, 905, 918, 948, 981, 1004, 1010, 1094, 1107, 1111, 1127, 1179, 1206, 1241, 1251, 1272, 1302, 1362, 1378, 1393, 1414, 1447, 1462, 1476, 1535, 1615, 1640, 1652, 1838, 3052, 3114, 3124, 3172, 3178, 3191, 3201, 3207
Zero-point energy: 102.2 kcal/mol
Entropy at 298.15 K (vibrations below 60 cm^-1 counted as 60): 469.0 J/(mol K)
Rotational constants (GHz): 2.279, 0.293, 0.277